Tautomers (computed, isolated molecules, 298.15 K, ±2 kJ/mol)

tautomer A,tautomer B,ΔH (A to B) (kJ/mol),ΔG (A to B) (kJ/mol)
CN(C)CC(=O)Cl,CN(C)C=C(O)Cl,66.8,67.2
CC(=O)Oc1ccccc1O,C=C(O)Oc1ccccc1O,103.7,103.7
CC(=O)Oc1ccccc1O,C=C(O)OC1=CC=CCC1=O,181.8,181.3
CC(=O)Oc1ccccc1O,CC(=O)OC1=CC=CCC1=O,77.3,73.4
CC(=O)CN(C)C(=O)CNC(C)=O,C=C(O)NCC(=O)N(C)C=C(C)O,143.6,154.2
CC(=O)CN(C)C(=O)CNC(C)=O,C=C(O)CN(C)C(=O)CNC(C)=O,39.8,43.4
CC(=O)CN(C)C(=O)CNC(C)=O,CC(O)=CN(C)C(O)=CN=C(C)O,156.9,161.6
CC(=O)CN(C)C(=O)CNC(C)=O,C=C(O)CN(C)C(O)=CNC(=C)O,241.7,249.2
CC(=O)NCNC(=O)NCN(C)C,CC(O)=NCN=C(O)NCN(C)C,130.3,132.8
CC(=O)NCNC(=O)NCN(C)C,CC(O)=NCNC(O)=NCN(C)C,118.1,122.8
CC(=O)NCNC(=O)NCN(C)C,CC(=O)NCN=C(O)NCN(C)C,63.2,66.8
NCC(=O)C1(N)CCCCC1,NC=C(O)C1(N)CCCCC1,22.8,27.1
NCC(=O)C1(N)CCCCC1,N=CC(O)C1(N)CCCCC1,23.3,27.8
COC(=O)CSCC(C)C,COC(O)=CSCC(C)C,82.4,84.2
O=[N+]([O-])c1cccc2cc(C3CC3)[nH]c12,O=[N+]([O-])C1C=CC=C2C=C(C3CC3)N=C21,178.3,174.1